**Geometry and vibrations (calculated, gas phase, Å, at the energy minimum)**

Cc1ccc(CC2CC2)cc1, C11H14

Harmonic vibrations (cm^-1): 20, 30, 60, 84, 172, 267, 301, 324, 374, 397, 414, 487, 551, 652, 721, 753, 778, 802, 825, 841, 851, 860, 901, 955, 965, 981, 997, 1014, 1041, 1047, 1065, 1073, 1114, 1136, 1142, 1200, 1202, 1224, 1233, 1246, 1257, 1326, 1331, 1349, 1417, 1418, 1444, 1473, 1489, 1496, 1503, 1519, 1556, 1623, 1666, 3029, 3037, 3075, 3102, 3126, 3140, 3145, 3158, 3162, 3163, 3178, 3182, 3226, 3239
Zero-point energy: 574 kJ/mol
Entropy at 298.15 K (vibrations below 60 cm^-1 counted as 60): 430.2 J/(mol K)
Rotational constants (GHz): 3.156, 0.539, 0.505

25
C11H14
C 1.650 -2.543 -0.487
C -3.259 1.838 1.725
H -3.082 2.813 2.174
C -2.057 1.371 0.953
C 0.316 1.474 0.475
H -3.139 -0.078 -0.201
C 2.955 -2.157 -1.135
H 1.120 -0.476 -2.161
H 2.515 -0.807 0.554
H 2.979 -2.100 -2.213
H 2.104 0.767 -1.404
C 1.420 -0.058 -1.197
H -0.688 2.718 1.903
C -2.169 0.359 0.000
H 0.808 -2.740 -1.135
C -1.056 -0.090 -0.700
H -4.135 1.913 1.081
H -3.501 1.140 2.528
H 3.869 -2.505 -0.678
C 0.206 0.460 -0.473
H 1.686 -3.150 0.405
C -0.798 1.923 1.176
C 2.140 -1.128 -0.409
H 1.283 1.926 0.662
H -1.169 -0.871 -1.441

CCc1cccc(S(=O)(=O)NCNC(C)=O)c1, C11H16N2O3S

Harmonic vibrations (cm^-1): 29, 38, 57, 70, 83, 86, 105, 125, 169, 191, 203, 234, 273, 296, 304, 311, 355, 403, 417, 442, 450, 466, 494, 527, 549, 575, 594, 622, 643, 692, 705, 719, 768, 820, 830, 861, 889, 911, 945, 999, 1005, 1008, 1015, 1060, 1073, 1078, 1094, 1111, 1113, 1131, 1142, 1186, 1196, 1229, 1278, 1301, 1310, 1318, 1348, 1375, 1399, 1404, 1415, 1423, 1454, 1462, 1471, 1484, 1486, 1495, 1511, 1517, 1521, 1544, 1624, 1649, 1738, 3028, 3038, 3052, 3060, 3103, 3114, 3124, 3130, 3160, 3166, 3169, 3195, 3200, 3214, 3556, 3644
Zero-point energy: 707 kJ/mol
Entropy at 298.15 K (vibrations below 60 cm^-1 counted as 60): 558.5 J/(mol K)
Rotational constants (GHz): 0.553, 0.399, 0.331

33
C11H16N2O3S
H -3.532 -0.218 0.309
C 0.951 -2.104 -1.599
O 1.594 1.918 -2.897
H 1.425 -1.132 1.636
C -0.102 -2.430 -0.757
H 1.652 -2.867 -1.907
H 1.881 3.328 0.707
O -0.867 2.291 -2.663
N 0.626 2.698 -0.777
C 0.918 0.971 1.653
C 0.185 0.157 -1.648
H -0.209 -3.448 -0.404
H -2.789 -2.592 0.076
H -1.705 -2.408 1.427
H 0.010 -0.685 2.616
H 2.686 2.545 -0.665
H 2.432 0.497 0.371
C -2.998 -0.720 1.114
S 0.382 1.843 -2.145
N 1.893 1.257 0.745
C -0.887 -0.170 -0.817
C 1.110 -0.794 -2.048
H -3.738 -1.094 1.818
H 1.926 -0.509 -2.696
C 1.833 2.501 0.004
H 1.637 -0.308 3.189
C 1.005 -0.383 2.305
O 0.054 1.788 1.932
H -1.590 0.600 -0.533
H -2.387 0.024 1.628
C -1.036 -1.469 -0.349
H -0.209 2.782 -0.211
C -2.150 -1.868 0.587

NC(=O)[C@@H]1CCSc2ccccc21, C10H11NOS

Harmonic vibrations (cm^-1): 32, 48, 90, 156, 174, 263, 283, 310, 326, 372, 399, 432, 454, 497, 538, 564, 614, 652, 680, 711, 730, 744, 764, 826, 856, 882, 922, 960, 966, 996, 1030, 1056, 1084, 1098, 1108, 1151, 1162, 1178, 1203, 1227, 1276, 1292, 1321, 1334, 1358, 1370, 1385, 1472, 1479, 1492, 1514, 1611, 1618, 1640, 1755, 3052, 3061, 3064, 3115, 3121, 3166, 3177, 3195, 3209, 3599, 3739
Zero-point energy: 508 kJ/mol
Entropy at 298.15 K (vibrations below 60 cm^-1 counted as 60): 442.1 J/(mol K)
Rotational constants (GHz): 1.053, 0.675, 0.483

24
C10H11NOS
H -1.390 1.162 -1.050
H -0.420 0.663 2.055
C -1.562 -1.052 0.468
S 2.163 -0.446 -1.061
H -2.956 -2.583 -0.087
C -1.135 -2.686 -1.233
H -1.504 2.896 -0.990
H 3.393 1.109 0.175
C 0.113 -2.126 -1.444
C -0.309 -0.463 0.265
C 2.323 1.005 0.008
N -1.156 2.034 -0.614
H 1.976 1.889 -0.525
C 0.538 -1.016 -0.704
C -1.983 -2.149 -0.267
H 1.927 -0.041 1.846
H 0.776 -2.546 -2.189
C 1.578 0.848 1.320
H 1.767 1.721 1.942
H -2.212 -0.630 1.224
H -1.443 -3.542 -1.816
C 0.073 0.743 1.084
C -0.418 2.084 0.519
O -0.138 3.130 1.075

C=CCN(C)/C=C/c1ccc([N+](=O)[O-])cc1, C12H14N2O2

Harmonic vibrations (cm^-1): 24, 34, 60, 68, 79, 138, 140, 164, 191, 232, 236, 268, 309, 329, 364, 412, 419, 482, 493, 514, 538, 558, 623, 642, 697, 702, 763, 808, 836, 840, 866, 870, 897, 929, 948, 961, 982, 991, 998, 1022, 1030, 1066, 1122, 1127, 1135, 1149, 1204, 1218, 1256, 1262, 1318, 1325, 1338, 1344, 1379, 1388, 1404, 1429, 1447, 1452, 1466, 1485, 1494, 1523, 1539, 1572, 1639, 1643, 1685, 1698, 3004, 3026, 3068, 3079, 3137, 3147, 3157, 3168, 3181, 3184, 3194, 3231, 3232, 3246
Zero-point energy: 638 kJ/mol
Entropy at 298.15 K (vibrations below 60 cm^-1 counted as 60): 523.8 J/(mol K)
Rotational constants (GHz): 1.542, 0.184, 0.178

30
C12H14N2O2
H 2.038 -4.080 0.487
C 2.046 -0.863 -2.430
H -3.478 1.622 1.772
C -1.754 2.723 2.388
H 0.084 3.723 2.824
H 0.699 -2.966 -3.280
O -1.891 4.318 4.043
O -3.696 3.250 3.506
N 0.729 -1.311 -2.045
C 0.050 -0.617 -1.086
C -0.334 1.264 0.485
N -2.501 3.486 3.385
C 0.992 -3.673 -1.289
H 0.860 -4.722 -1.532
C -0.401 2.973 2.220
H -2.243 0.347 0.061
H 1.353 2.423 1.135
C -1.711 1.059 0.676
H 1.447 0.914 -0.690
C 1.641 -3.329 -0.179
C 0.295 2.242 1.271
C -2.420 1.775 1.624
C 0.390 -2.700 -2.267
H 2.401 -1.478 -3.253
H -0.903 -1.061 -0.825
H 1.997 0.174 -2.762
H 2.768 -0.929 -1.610
H 1.779 -2.293 0.098
H -0.699 -2.794 -2.245
C 0.460 0.522 -0.483

C=CCN(C)/C=C\c1ccc([N+](=O)[O-])cc1, C12H14N2O2

Harmonic vibrations (cm^-1): 29, 42, 54, 73, 83, 87, 146, 181, 200, 209, 247, 276, 308, 340, 381, 416, 422, 446, 456, 527, 553, 613, 628, 641, 705, 742, 754, 778, 804, 854, 865, 876, 900, 934, 949, 954, 988, 990, 1008, 1016, 1034, 1063, 1121, 1134, 1136, 1158, 1198, 1202, 1214, 1244, 1293, 1319, 1331, 1343, 1371, 1380, 1385, 1435, 1451, 1461, 1476, 1496, 1506, 1516, 1534, 1576, 1642, 1644, 1680, 1696, 2979, 2980, 3102, 3120, 3134, 3143, 3148, 3159, 3180, 3187, 3202, 3230, 3234, 3238
Zero-point energy: 637 kJ/mol
Entropy at 298.15 K (vibrations below 60 cm^-1 counted as 60): 524.3 J/(mol K)
Rotational constants (GHz): 0.975, 0.267, 0.223

30
C12H14N2O2
C -0.995 -1.302 3.149
C 0.463 -1.846 1.344
C 1.719 -0.944 -2.058
H -4.089 0.237 1.572
H -1.592 -0.479 3.532
C 1.884 0.071 -2.987
O 1.583 3.600 -3.190
C 1.083 0.665 -0.383
C 1.302 -0.672 -0.747
N 1.814 2.458 -3.563
H -2.355 -1.271 0.931
N -0.479 -0.950 1.836
H 1.800 -2.639 -0.006
H -1.376 1.634 1.282
H 0.632 -2.710 1.979
H 2.194 -0.131 -4.000
C -2.087 0.816 1.275
O 2.177 2.156 -4.691
C -3.366 1.043 1.566
H 1.909 -1.968 -2.349
C 1.189 -1.772 0.208
H -1.137 -0.510 -0.090
C -1.543 -0.532 0.919
C 1.643 1.378 -2.590
H -3.725 2.035 1.796
H -1.624 -2.200 3.113
H 1.096 2.724 -1.023
C 1.253 1.692 -1.296
H 0.797 0.892 0.634
H -0.169 -1.474 3.833

CN[C@@H](CN[C@@]12CCCC[C@H]1[C@@H](C(N)=O)CCO2)n1cnnn1, C14H25N7O2

Harmonic vibrations (cm^-1): 26, 30, 38, 45, 51, 81, 94, 116, 132, 163, 171, 182, 188, 207, 238, 254, 271, 280, 293, 321, 326, 338, 364, 366, 413, 424, 463, 491, 518, 529, 536, 559, 590, 605, 624, 686, 710, 725, 732, 766, 787, 811, 825, 843, 846, 860, 870, 882, 897, 921, 936, 949, 972, 984, 990, 1045, 1049, 1050, 1066, 1070, 1078, 1085, 1096, 1108, 1116, 1119, 1138, 1144, 1151, 1170, 1178, 1186, 1194, 1205, 1221, 1228, 1248, 1269, 1276, 1286, 1296, 1298, 1309, 1318, 1331, 1341, 1348, 1375, 1376, 1378, 1386, 1388, 1393, 1394, 1410, 1414, 1458, 1464, 1470, 1479, 1483, 1488, 1491, 1493, 1499, 1508, 1510, 1516, 1519, 1530, 1582, 1630, 1740, 2986, 3009, 3016, 3018, 3023, 3027, 3039, 3042, 3043, 3044, 3050, 3070, 3080, 3086, 3088, 3092, 3093, 3098, 3113, 3134, 3304, 3490, 3522, 3607, 3752
Zero-point energy: 1092 kJ/mol
Entropy at 298.15 K (vibrations below 60 cm^-1 counted as 60): 634.9 J/(mol K)
Rotational constants (GHz): 0.451, 0.156, 0.149

48
C14H25N7O2
H -0.702 -3.292 3.545
C 0.874 3.002 -0.351
C -1.040 1.817 -1.618
C -0.784 -0.603 -2.308
C 0.892 0.437 -0.742
H 1.316 -0.262 -2.706
N 0.156 0.032 0.433
H 1.027 -1.547 -1.556
N 0.502 -4.999 3.069
C -2.773 -2.785 0.754
C 0.436 1.820 -1.238
H 0.650 -1.041 2.152
C -0.125 -3.866 2.845
H -0.739 4.982 0.053
C 2.353 2.835 0.030
H 0.785 3.894 -0.976
C 0.679 -0.563 -1.873
C -0.398 -2.337 0.833
N 0.042 -3.524 1.561
N -1.702 -1.965 1.305
H -1.397 -0.979 -1.487
H -1.831 -0.991 1.057
N 1.067 -5.343 1.884
C 0.594 -1.199 1.073
C 2.687 1.417 0.464
C -1.291 0.780 -2.711
H -3.730 -2.417 1.115
H 1.582 -1.512 0.731
H 0.110 0.788 1.106
H -0.773 1.100 -3.621
H 2.631 3.537 0.819
C 0.009 3.239 0.875
H 2.953 3.070 -0.851
H -2.659 -3.813 1.096
H 3.762 1.304 0.584
H -1.331 2.810 -1.971
H -2.786 -2.794 -0.343
H 1.009 1.958 -2.162
N 0.797 -4.466 0.973
H 2.210 1.185 1.420
O 2.308 0.473 -0.526
H -0.385 -2.642 -0.220
H -1.331 4.568 1.628
H -2.354 0.735 -2.952
H -0.899 -1.299 -3.141
N -0.748 4.360 0.837
O -0.006 2.503 1.851
H -1.649 1.593 -0.739